Geometry (calculated, gas phase, Å, at the energy minimum)

43
C10H22FN5O2S2Si
H 3.2838 0.1056 -4.3193
H 1.9757 2.4239 -0.9886
H 3.2416 -0.5264 -0.1009
H -1.3829 1.3247 0.3532
C 2.2922 -0.2064 -3.9871
H -4.0061 -1.5942 0.0113
C -1.2077 0.0207 3.7444
H 1.6554 2.5918 -2.7084
N -0.7529 0.5187 -2.4389
H -0.6095 1.4866 -2.1725
C 0.3626 0.0857 1.9921
O -0.4605 1.6603 0.3771
N -1.1807 0.3721 6.1544
H 1.3448 0.7772 0.2800
C 0.3175 0.4954 0.5101
H -2.6125 0.1420 -1.1117
H -3.4750 -0.8353 1.5247
H 3.3012 2.3296 -2.1496
N -0.0446 -0.5834 -0.3788
H 1.1142 -1.9086 1.1152
S 1.4148 -1.3442 2.2960
N -2.3991 -0.1706 4.2412
N -2.4458 -0.1371 -0.1519
H -4.4539 0.0789 0.3794
S -0.0404 0.4400 4.9541
C -2.2932 0.0467 5.5716
H 0.1639 -1.3185 -2.2726
H 0.7894 0.9323 2.5344
H -0.6565 0.4616 -3.4456
Si 2.0537 0.2074 -2.1785
H -1.5293 -1.8880 -0.9557
C 2.2591 2.0557 -1.9742
C -1.3756 -1.1396 -0.1711
H 2.2052 -1.2787 -4.1678
C -3.6596 -0.6588 0.4660
H 1.5642 0.3035 -4.6200
O -0.9850 -0.0991 2.4484
C 0.2662 -0.3425 -1.7840
F -3.3832 -0.0834 6.2912
H 3.1427 -1.8223 -1.2859
H 4.3112 -0.5214 -1.5036
C 3.2981 -0.7484 -1.1666
H -1.4036 -1.6536 0.7885

Structure: CNCN([C@@H](N)[Si](C)(C)C)[C@@H](O)[C@H](S)Oc1nc(F)ns1

43
C10H22FN5O2S2Si
C -1.2042 -1.1061 -1.2142
C -0.9474 -2.6312 -1.0519
C 0.4230 0.6453 2.5434
O -1.4423 -0.7874 -2.5735
H 1.4663 -1.4980 -0.5618
H -2.1550 -0.9133 -0.7244
H -1.9157 -3.1290 -1.0734
O -0.3371 -2.9251 0.2343
C -0.6753 1.0814 -0.2971
H -0.6219 -0.9546 -3.0525
H 2.4908 2.1652 0.4683
C 1.6822 2.8284 0.7774
H 0.2851 2.3225 -1.6478
H 1.5096 3.5537 -0.0196
H -1.3969 3.8734 1.0213
C 2.8935 -0.5670 -2.5334
H 0.8153 1.1105 3.4493
Si 0.1010 1.9262 1.2271
C -1.0759 -2.7068 1.3032
S 0.0410 -3.4443 -2.3115
F -3.8604 -1.7591 2.9127
H 1.1854 0.5407 -2.6164
S -0.4504 -3.0474 2.8751
H 2.0364 3.3869 1.6462
N -1.8633 -2.5521 3.5987
H -0.7520 3.7545 2.6628
H 0.8441 -2.3993 -2.5777
H 3.5202 0.1072 -1.9386
H -1.7285 0.9774 -0.0151
N -2.3004 -2.2535 1.3274
N -0.6504 2.0235 -1.4122
C -1.1440 3.1790 1.8229
H 3.1155 -0.4127 -3.5864
H 1.1379 -0.1097 2.2146
H -0.5009 0.1287 2.8114
H -1.1021 1.6444 -2.2344
C 1.1528 -0.4952 -0.8626
N -0.2309 -0.2978 -0.5366
H 1.7412 0.2151 -0.2713
H 3.1660 -1.5908 -2.2749
H -2.0642 2.6943 2.1516
C -2.6539 -2.1995 2.6373
N 1.4658 -0.3785 -2.2976

Structure: CNCN([C@@H](O)[C@@H](S)Oc1nc(F)ns1)[C@H](N)[Si](C)(C)C

23
C6H13NO3
H 1.2855 -0.7628 1.0445
C 0.2762 -0.4479 0.7705
H -2.3196 -3.5119 0.9699
C -0.5069 -1.6913 0.4426
H -0.1561 0.0035 1.6666
O -0.5756 -2.5148 1.4972
H 0.7628 2.2960 0.8117
C 1.2049 1.7418 -0.0222
H 2.1738 1.3660 0.3164
H 0.7341 0.0571 -1.2519
H -1.4917 1.4386 0.0215
C -1.2952 -3.7310 1.2584
H -0.8164 -4.3018 0.4676
H 2.1795 3.4377 -0.9148
O 0.2679 3.4097 -1.5505
N -1.0124 1.0390 -0.7781
H -1.5663 0.2577 -1.1050
O -1.0101 -1.9407 -0.6256
H -1.2670 -4.2732 2.1958
H 1.8233 2.1301 -2.0409
H -0.4341 2.7454 -1.6103
C 1.4302 2.6956 -1.1867
C 0.3134 0.5572 -0.3766

Structure: COC(=O)C[C@@H](N)CCO

21
C6H11NO3
H -0.1350 0.4331 -3.0836
H 1.9310 1.6356 -2.6799
H -1.9816 -1.6401 0.0357
C 1.0433 0.6153 0.5200
H 2.6551 1.6400 -0.4115
O 0.1001 -1.4396 -0.2511
H 2.5094 -0.0331 -0.9076
H 1.0585 1.3337 1.3269
H 0.3113 -1.0641 -1.1227
H -3.5640 -1.1363 0.5812
O 0.5097 0.1530 -2.4332
C 0.2566 -0.4548 0.6849
C 1.9331 0.8650 -0.6673
C -0.5217 -0.7244 1.9339
C 1.2133 1.2955 -1.9308
H -0.2161 -0.0468 2.7242
N -2.5758 -1.2212 0.7285
H -0.3115 -1.7477 2.2556
H 0.5126 2.1033 -1.7142
O -2.6956 0.0210 2.6146
C -2.0326 -0.5874 1.7963

Structure: NC(=O)C/C(O)=C/CCO

21
C6H11NO3
O -0.7806 3.0254 -1.0108
H -0.1955 -3.1333 1.0865
H 2.1218 -0.8892 -1.2004
H -2.8331 1.6376 -0.7817
C 1.1397 0.7735 -0.4768
O 1.6007 1.5496 -1.4976
H -2.0571 0.4448 0.2015
C 0.2412 1.4854 0.4938
H 1.0323 2.3315 -1.5617
H 1.9387 -2.1422 0.8814
C -0.0968 -2.3358 0.3462
H -2.0143 -2.0875 0.1128
H 0.0337 -2.7864 -0.6404
C -0.9273 2.0513 -0.2856
H -0.0946 0.8162 1.2785
C 1.4935 -0.5124 -0.4025
H 0.7744 2.3294 0.9323
H 0.8968 -0.9546 1.6226
C 1.1023 -1.4689 0.6834
N -2.0984 1.3918 -0.1414
O -1.2776 -1.5263 0.3599

Structure: NC(=O)C/C(O)=C\CCO